# Proton affinities, computed (isolated molecules, 298.15 K, ±0.02 eV)

## CC(=O)CCSC(C)=O

ion formed: atom, proton affinity (eV)
CC(=O)CCSC(C)=[OH+]: O, 9.259

## CSCSCO

C[SH+]CSCO: S, 8.793
CSCSC[OH2+]: O, 8.582
CSC[SH+]CO: S, 8.459

## Oc1ccc(Br)o1

[OH2+]c1ccc(Br)o1: O, 7.132

## CC(C)C1COC(=O)C1

CC(C)C1COC(=[OH+])C1: O, 8.816
CC(C)C1C[OH+]C(=O)C1: O, 8.021

## NCc1csc(F)n1

[NH3+]Cc1csc(F)n1: N, 9.509
NCc1csc(F)[nH+]1: N, 9.326

## NS(=O)(=O)c1nncs1

NS(=O)(=O)c1[nH+]ncs1: N, 8.908
NS(=O)(=O)c1n[nH+]cs1: N, 8.868
NS(=O)(=[OH+])c1nncs1: O, 7.936